## Vibrations, calculated (gas phase, harmonic)

### CO/N=C/C=C/[Si](C)(C)C, C7H15NOSi

Frequencies (harmonic, cm-1): 33, 66, 76, 88, 153, 158, 158, 173, 175, 183, 188, 204, 208, 294, 300, 319, 376, 498, 561, 629, 677, 702, 703, 740, 753, 791, 826, 864, 866, 890, 943, 960, 1024, 1096, 1161, 1184, 1216, 1248, 1288, 1288, 1296, 1316, 1354, 1458, 1460, 1462, 1468, 1470, 1471, 1479, 1491, 1517, 1613, 1659, 3027, 3028, 3029, 3041, 3096, 3109, 3110, 3112, 3114, 3115, 3115, 3118, 3123, 3157, 3162
Zero-point energy: 5.643 eV
Entropy at 298.15 K (vibrations below 60 cm^-1 counted as 60): 502.0 J/(mol K)
Rotational constants (GHz): 2.847, 0.344, 0.340

### CO/N=C/C=C\[Si](C)(C)C, C7H15NOSi

Frequencies (harmonic, cm-1): 33, 66, 68, 124, 138, 144, 158, 165, 171, 189, 198, 209, 220, 248, 279, 417, 451, 491, 587, 645, 678, 693, 702, 709, 731, 785, 786, 865, 866, 879, 944, 958, 1021, 1079, 1129, 1185, 1218, 1237, 1290, 1291, 1298, 1335, 1407, 1457, 1460, 1460, 1468, 1470, 1471, 1478, 1491, 1517, 1597, 1654, 3027, 3028, 3028, 3042, 3109, 3110, 3111, 3112, 3115, 3116, 3116, 3119, 3133, 3157, 3161
Zero-point energy: 5.647 eV
Entropy at 298.15 K (vibrations below 60 cm^-1 counted as 60): 498.9 J/(mol K)
Rotational constants (GHz): 2.390, 0.445, 0.427

### CO/N=C\C=C/[Si](C)(C)C, C7H15NOSi

Frequencies (harmonic, cm-1): 29, 60, 82, 84, 142, 151, 158, 160, 171, 174, 194, 211, 223, 245, 343, 385, 500, 513, 605, 678, 686, 703, 707, 741, 742, 786, 790, 866, 866, 874, 895, 908, 1026, 1083, 1113, 1185, 1217, 1252, 1290, 1292, 1298, 1335, 1397, 1457, 1460, 1460, 1469, 1471, 1471, 1477, 1491, 1517, 1593, 1658, 3027, 3028, 3029, 3042, 3109, 3109, 3110, 3110, 3113, 3116, 3117, 3120, 3154, 3182, 3195
Zero-point energy: 5.657 eV
Entropy at 298.15 K (vibrations below 60 cm^-1 counted as 60): 499.3 J/(mol K)
Rotational constants (GHz): 2.643, 0.434, 0.424

### C/N=C(/S)CC1CCC1, C7H13NS

Frequencies (harmonic, cm-1): 18, 52, 71, 118, 166, 235, 246, 292, 342, 375, 411, 448, 548, 657, 736, 774, 800, 867, 898, 916, 938, 961, 978, 997, 1065, 1095, 1115, 1130, 1147, 1183, 1202, 1236, 1258, 1260, 1273, 1276, 1301, 1326, 1388, 1435, 1481, 1484, 1491, 1502, 1517, 1519, 1682, 2708, 3018, 3037, 3048, 3053, 3060, 3070, 3082, 3090, 3115, 3124, 3134, 3136
Zero-point energy: 5.138 eV
Entropy at 298.15 K (vibrations below 60 cm^-1 counted as 60): 425.5 J/(mol K)
Rotational constants (GHz): 1.946, 0.895, 0.679